Calculated geometry and vibrations (gas phase, Å, at the energy minimum)

O=C(O)C(CO)C(=O)O, C4H6O5:

Frequencies (harmonic, cm-1): 86, 96, 161, 212, 248, 298, 374, 430, 514, 582, 617, 648, 727, 736, 783, 869, 872, 895, 1011, 1032, 1121, 1182, 1238, 1281, 1304, 1338, 1400, 1407, 1432, 1455, 1510, 1800, 1827, 3070, 3079, 3133, 3489, 3616, 3771
Zero-point energy: 297 kJ/mol
Entropy at 298.15 K (vibrations below 60 cm^-1 counted as 60): 376.5 J/(mol K)
Rotational constants (GHz): 1.903, 1.844, 1.086

15
C4H6O5
H 1.106 -0.064 -1.634
H -0.036 -1.026 1.321
H 2.112 -0.038 0.601
C -0.066 -1.256 -0.764
H 0.593 2.014 -0.553
C -0.011 -0.350 0.464
H 1.136 1.166 1.458
O -2.430 -0.228 0.408
O -0.829 -2.191 -0.792
C -1.302 0.469 0.506
C 1.203 0.558 0.558
O 1.319 1.380 -0.598
O 0.718 -0.949 -1.786
H -2.217 -1.151 0.183
O -1.295 1.666 0.627

O=C(O)[C@H](CO)CC1CC1, C7H12O3:

Frequencies (harmonic, cm-1): 47, 56, 97, 125, 167, 213, 238, 302, 333, 381, 472, 508, 528, 603, 644, 735, 784, 811, 818, 844, 889, 947, 977, 1020, 1050, 1073, 1079, 1089, 1121, 1139, 1158, 1172, 1203, 1227, 1241, 1258, 1306, 1335, 1353, 1394, 1421, 1432, 1438, 1474, 1496, 1509, 1520, 1794, 3020, 3022, 3052, 3088, 3129, 3141, 3146, 3152, 3228, 3241, 3767, 3812
Zero-point energy: 494 kJ/mol
Entropy at 298.15 K (vibrations below 60 cm^-1 counted as 60): 424.6 J/(mol K)
Rotational constants (GHz): 2.070, 0.809, 0.631

22
C7H12O3
H 1.794 -0.430 -0.904
H -1.854 -0.331 -0.103
H -0.779 1.035 1.803
O 2.061 1.486 -1.651
H -1.207 -0.703 3.532
O 0.275 -0.128 -3.166
H -0.448 1.625 -0.711
C -0.782 -0.342 0.096
H 1.151 0.007 3.001
C -0.479 0.254 -2.303
O -1.798 0.401 -2.523
H 1.927 1.126 -2.533
H 1.248 -1.294 1.732
C -0.529 0.015 1.537
C -0.780 -1.021 2.593
H -1.949 0.153 -3.445
H 1.705 0.907 0.245
C 0.627 -0.596 2.276
C -0.087 0.608 -0.891
C 1.430 0.592 -0.758
H -1.094 -1.999 2.259
H -0.435 -1.365 -0.084

O=C(O)[C@H](CO)Cc1cccs1, C8H10O3S:

Frequencies (harmonic, cm-1): 30, 41, 54, 88, 147, 176, 220, 284, 314, 332, 386, 500, 531, 563, 577, 609, 635, 672, 700, 710, 757, 774, 822, 856, 870, 903, 920, 952, 1023, 1056, 1083, 1098, 1124, 1155, 1167, 1223, 1245, 1281, 1291, 1344, 1352, 1399, 1400, 1422, 1447, 1480, 1489, 1510, 1580, 1792, 3032, 3057, 3063, 3115, 3117, 3209, 3224, 3255, 3764, 3793
Zero-point energy: 455 kJ/mol
Entropy at 298.15 K (vibrations below 60 cm^-1 counted as 60): 452.9 J/(mol K)
Rotational constants (GHz): 1.647, 0.482, 0.400

22
C8H10O3S
H -0.273 -0.364 1.783
O 2.021 -0.966 2.613
H -0.333 0.476 -2.404
H -1.404 -1.083 -0.263
H 2.737 -1.541 2.913
C 1.434 -1.595 1.580
H 1.545 -0.035 -0.640
C -0.640 1.213 -1.677
H -0.956 -2.492 0.706
C -1.858 2.978 -0.798
H -2.201 2.301 -2.815
H -2.549 3.795 -0.685
S -0.820 2.541 0.492
H 1.611 0.946 0.823
O 1.801 -2.680 1.195
C -0.091 1.280 -0.426
C -1.653 2.189 -1.893
O 0.113 -2.160 -1.038
C -0.563 -1.670 0.102
H 0.811 -2.735 -0.707
C 0.946 0.383 0.169
C 0.323 -0.782 0.968

O=C(O)C(COC(F)(F)F)C(=O)O, C5H5F3O5:

Frequencies (harmonic, cm-1): 19, 34, 42, 87, 101, 125, 183, 279, 320, 398, 414, 423, 441, 447, 596, 613, 620, 627, 656, 700, 711, 788, 817, 848, 900, 952, 1025, 1108, 1120, 1182, 1204, 1252, 1266, 1277, 1296, 1317, 1324, 1416, 1437, 1464, 1522, 1787, 1844, 3067, 3095, 3160, 3517, 3760
Zero-point energy: 309 kJ/mol
Entropy at 298.15 K (vibrations below 60 cm^-1 counted as 60): 461.9 J/(mol K)
Rotational constants (GHz): 1.121, 0.544, 0.446

18
C5H5F3O5
F 2.428 1.219 2.009
F 0.416 1.685 2.624
H -1.228 0.910 0.922
F 1.314 2.769 1.006
H -0.466 1.774 -0.453
C 1.234 1.564 1.572
H -1.364 -2.453 1.501
C -0.480 0.860 0.135
C -0.662 -1.620 -0.013
H 0.745 -1.974 -1.755
H -1.760 -0.228 -1.147
O 0.172 0.834 -2.636
O -1.456 -1.599 1.058
C 0.161 -0.201 -2.030
O 0.867 -1.257 -2.408
C -0.734 -0.321 -0.784
O 0.001 -2.586 -0.311
O 0.813 0.622 0.711